## Calculated electron affinities of radicals (gas phase, 298.15 K, ±0.02 eV)

radical	anion	electron affinity (eV)
C=C(C)N1C=C[N]C=C1	C=C(C)N1C=C[N-]C=C1	0.813
[NH]C1=CCC1	[NH-]C1=CCC1	1.217
CS[C](N)C(=O)NCO	CS[C-](N)C(=O)NCO	1.529
CC([CH]C=O)C=[N+]=[N-]	CC(C=[N+]=[N-])[CH-]C=O	2.123
CSC(N)C(=O)NC[O]	CSC(N)C(=O)NC[O-]	2.712
CSC(N)C(=O)[N]CO	CSC(N)C(=O)[N-]CO	3.273